Calculated reaction enthalpies from bond strengths (isolated molecules, 298.15 K, bond dissociation enthalpies in kJ/mol, from a machine-learned potential, ±2 kJ/mol):

COCC(F)Cc1ccco1 + C (methane) → Cc1ccco1 (2-methylfuran) + COCC(C)F
Broken: C-C in COCC(F)Cc1ccco1 473.4, C-H in C (methane) 438.0
Formed: C-C in Cc1ccco1 (2-methylfuran) 472.5, C-H in COCC(C)F 432.2
ΔH = 911.4 - 904.7 = 6.7 kJ/mol